Calculated proton affinities of NC(=O)CC(S)=NO (isolated molecules, 298.15 K, ±0.02 eV)

ion formed: atom | proton affinity (eV)
NC(=O)CC(S)=[NH+]O: N | 9.352
NC(=[OH+])CC(S)=NO: O | 9.339